Calculated vibrations (isolated molecules, harmonic)

**CN(C(=O)c1nnon1)C(C)(C)CSCC(C)(C)N, C11H21N5O2S**

Harmonic vibrations (cm^-1): 27, 27, 45, 58, 73, 76, 102, 122, 154, 169, 180, 203, 221, 235, 238, 252, 270, 284, 312, 318, 326, 335, 346, 349, 392, 398, 405, 424, 446, 462, 500, 507, 526, 659, 676, 694, 725, 730, 750, 778, 797, 805, 823, 879, 905, 918, 934, 942, 954, 957, 982, 989, 1027, 1033, 1047, 1056, 1119, 1126, 1139, 1148, 1169, 1174, 1194, 1224, 1262, 1272, 1288, 1306, 1312, 1314, 1373, 1400, 1403, 1412, 1419, 1422, 1448, 1459, 1468, 1486, 1489, 1490, 1490, 1494, 1502, 1506, 1516, 1518, 1524, 1542, 1585, 1662, 1714, 3020, 3033, 3044, 3050, 3054, 3063, 3067, 3098, 3102, 3106, 3114, 3114, 3127, 3135, 3136, 3147, 3165, 3172, 3174, 3466, 3560
Zero-point energy: 208.9 kcal/mol
Entropy at 298.15 K (vibrations below 60 cm^-1 counted as 60): 622.0 J/(mol K)
Rotational constants (GHz): 0.422, 0.292, 0.206

**CN([C@H](C#N)[P@](C)c1nccnn1)[C@H](CO)S(=O)(=O)N[Si](C)(C)C, C12H23N6O3PSSi**

Harmonic vibrations (cm^-1): 5, 21, 28, 36, 49, 57, 67, 76, 111, 119, 128, 135, 140, 144, 146, 162, 176, 182, 186, 189, 196, 209, 214, 222, 227, 234, 238, 255, 263, 290, 305, 314, 338, 357, 361, 384, 425, 457, 466, 468, 484, 500, 521, 542, 591, 630, 637, 679, 690, 704, 711, 713, 740, 758, 774, 780, 799, 808, 813, 831, 875, 875, 877, 883, 900, 914, 940, 957, 982, 1006, 1012, 1015, 1059, 1084, 1101, 1131, 1150, 1157, 1168, 1174, 1216, 1234, 1237, 1264, 1286, 1290, 1294, 1297, 1303, 1314, 1352, 1365, 1378, 1394, 1406, 1423, 1454, 1455, 1457, 1461, 1468, 1470, 1471, 1472, 1475, 1479, 1503, 1506, 1530, 1565, 1579, 2268, 3018, 3023, 3030, 3031, 3031, 3036, 3056, 3098, 3102, 3102, 3104, 3111, 3113, 3119, 3120, 3127, 3129, 3134, 3181, 3184, 3210, 3555, 3761
Zero-point energy: 229.3 kcal/mol
Entropy at 298.15 K (vibrations below 60 cm^-1 counted as 60): 773.4 J/(mol K)
Rotational constants (GHz): 0.285, 0.159, 0.120

**CN([C@H](C#N)[P@](C)c1nccnn1)[C@@H](CO)S(=O)(=O)N[Si](C)(C)C, C12H23N6O3PSSi**

Harmonic vibrations (cm^-1): 18, 24, 36, 43, 47, 59, 69, 86, 109, 116, 134, 144, 146, 151, 156, 166, 171, 173, 180, 185, 190, 193, 205, 220, 226, 232, 236, 268, 280, 296, 316, 324, 345, 360, 375, 380, 409, 440, 456, 472, 502, 525, 534, 601, 625, 632, 641, 644, 681, 704, 705, 706, 724, 727, 776, 779, 798, 801, 812, 835, 870, 874, 878, 884, 907, 922, 950, 981, 1003, 1006, 1008, 1063, 1087, 1090, 1104, 1121, 1146, 1157, 1174, 1186, 1207, 1238, 1242, 1275, 1279, 1281, 1293, 1295, 1301, 1333, 1347, 1360, 1365, 1389, 1406, 1418, 1452, 1453, 1460, 1462, 1463, 1466, 1468, 1470, 1471, 1478, 1493, 1520, 1531, 1565, 1586, 2278, 2976, 3006, 3029, 3030, 3034, 3042, 3042, 3093, 3103, 3105, 3110, 3112, 3113, 3118, 3129, 3133, 3134, 3151, 3163, 3181, 3210, 3576, 3649
Zero-point energy: 229.4 kcal/mol
Entropy at 298.15 K (vibrations below 60 cm^-1 counted as 60): 771.0 J/(mol K)
Rotational constants (GHz): 0.348, 0.118, 0.115

**CN([C@H](C=O)N[C@@H]1CCCSC1)P(C)C, C10H21N2OPS**

Harmonic vibrations (cm^-1): 28, 44, 54, 75, 93, 116, 134, 159, 184, 203, 208, 226, 240, 262, 272, 281, 309, 331, 334, 355, 362, 410, 430, 470, 488, 554, 662, 688, 690, 708, 738, 773, 805, 828, 842, 846, 866, 875, 887, 921, 954, 963, 967, 1025, 1057, 1069, 1082, 1095, 1115, 1141, 1149, 1160, 1173, 1228, 1232, 1242, 1267, 1293, 1314, 1322, 1329, 1334, 1344, 1363, 1385, 1387, 1398, 1410, 1453, 1461, 1466, 1471, 1474, 1480, 1486, 1488, 1492, 1499, 1525, 1526, 1776, 2963, 2966, 2986, 3005, 3018, 3025, 3031, 3033, 3035, 3041, 3065, 3067, 3083, 3099, 3106, 3107, 3112, 3133, 3133, 3138, 3509
Zero-point energy: 194.1 kcal/mol
Entropy at 298.15 K (vibrations below 60 cm^-1 counted as 60): 562.9 J/(mol K)
Rotational constants (GHz): 0.982, 0.237, 0.220

**CN([C@H](Cl)NO)[C@]1([C@H](C#N)[C@@H](COP(C)C)c2cnn[nH]2)CO1, C12H20ClN6O3P**

Harmonic vibrations (cm^-1): 17, 29, 36, 46, 49, 74, 87, 102, 110, 120, 124, 143, 154, 166, 182, 194, 197, 212, 226, 231, 245, 255, 275, 291, 297, 318, 331, 335, 344, 376, 397, 412, 448, 449, 513, 524, 570, 606, 652, 670, 684, 705, 711, 720, 745, 756, 788, 808, 828, 844, 860, 865, 884, 897, 925, 946, 961, 971, 995, 1012, 1032, 1046, 1059, 1092, 1100, 1117, 1125, 1137, 1143, 1151, 1159, 1178, 1196, 1233, 1238, 1259, 1278, 1294, 1298, 1312, 1315, 1328, 1330, 1343, 1364, 1382, 1402, 1418, 1422, 1445, 1456, 1460, 1464, 1469, 1471, 1482, 1494, 1502, 1505, 1518, 1527, 1608, 2290, 3010, 3024, 3026, 3033, 3047, 3086, 3103, 3107, 3114, 3116, 3119, 3123, 3136, 3138, 3158, 3216, 3273, 3463, 3508, 3818
Zero-point energy: 212.7 kcal/mol
Entropy at 298.15 K (vibrations below 60 cm^-1 counted as 60): 699.9 J/(mol K)
Rotational constants (GHz): 0.334, 0.160, 0.134

**CN(C(F)(F)F)[C@](N)(O)COc1c(O)ncc2c(F)ccc(F)c12, C13H12F5N3O3**

Harmonic vibrations (cm^-1): 22, 29, 47, 63, 73, 90, 115, 148, 148, 171, 197, 211, 222, 235, 252, 304, 313, 321, 332, 339, 361, 379, 394, 408, 415, 434, 444, 454, 481, 486, 496, 523, 528, 534, 566, 569, 612, 618, 641, 660, 669, 697, 716, 743, 752, 777, 805, 841, 866, 876, 911, 928, 940, 974, 1000, 1012, 1062, 1075, 1090, 1105, 1143, 1155, 1162, 1184, 1198, 1220, 1237, 1260, 1270, 1279, 1326, 1339, 1342, 1358, 1380, 1400, 1411, 1426, 1429, 1452, 1480, 1501, 1507, 1508, 1525, 1549, 1627, 1648, 1657, 1691, 3046, 3114, 3143, 3188, 3192, 3205, 3214, 3229, 3516, 3610, 3774, 3787
Zero-point energy: 161.8 kcal/mol
Entropy at 298.15 K (vibrations below 60 cm^-1 counted as 60): 623.3 J/(mol K)
Rotational constants (GHz): 0.439, 0.146, 0.130